**Electron affinities of radicals (calculated, isolated molecules, 298.15 K, from a machine-learned potential, ±0.5 kcal/mol)**

radical	anion	electron affinity (kcal/mol)
C=C[N]C(C#CC)C=C	C=C[N-]C(C#CC)C=C	34.5
C=C[N]C(C#N)C=C	C=C[N-]C(C#N)C=C	45.7
C=CN[C](C#N)C=C	C=CN[C-](C#N)C=C	37.2